**Calculated deprotonation enthalpies (gas phase, 298.15 K, ±2 kJ/mol)**

**COC(=O)OC(=O)C1(CC(=O)c2nnsn2)NCNC1C(N)=O**

{"ion_formed": "COC(=O)OC(=O)C1([CH-]C(=O)c2nnsn2)NCNC1C(N)=O", "atom": "C", "deprotonation_enthalpy_kj_per_mol": 1378.4}
{"ion_formed": "COC(=O)OC(=O)C1(CC(=O)c2nnsn2)NCNC1C([NH-])=O", "atom": "N", "deprotonation_enthalpy_kj_per_mol": 1444.3}
{"ion_formed": "COC(=O)OC(=O)C1(CC(=O)c2nnsn2)NCN[C-]1C(N)=O", "atom": "C", "deprotonation_enthalpy_kj_per_mol": 1467.8}

**CC(=O)OC(C)Cc1ccc(N)cc1**

{"ion_formed": "CC(=O)OC(C)Cc1ccc([NH-])cc1", "atom": "N", "deprotonation_enthalpy_kj_per_mol": 1523.9}
{"ion_formed": "[CH2-]C(=O)OC(C)Cc1ccc(N)cc1", "atom": "C", "deprotonation_enthalpy_kj_per_mol": 1544.7}

**N#CCC(=N)N**

{"ion_formed": "N#C[CH-]C(=N)N", "atom": "C", "deprotonation_enthalpy_kj_per_mol": 1450.2}
{"ion_formed": "N#CCC(=N)[NH-]", "atom": "N", "deprotonation_enthalpy_kj_per_mol": 1478.9}

**COc1c[nH]c(Oc2ccccc2)c1**

{"ion_formed": "COc1c[n-]c(Oc2ccccc2)c1", "atom": "N", "deprotonation_enthalpy_kj_per_mol": 1448.6}

**C=CCC(N)=O**

{"ion_formed": "C=CCC([NH-])=O", "atom": "N", "deprotonation_enthalpy_kj_per_mol": 1498.0}
{"ion_formed": "C=C[CH-]C(N)=O", "atom": "C", "deprotonation_enthalpy_kj_per_mol": 1501.2}

**CSc1cccc(C=CCCN)c1**

{"ion_formed": "CSc1cccc(C=CCC[NH-])c1", "atom": "N", "deprotonation_enthalpy_kj_per_mol": 1604.4}